**Calculated electron affinities of radicals (gas phase, 298.15 K, ±2 kJ/mol)**

| radical | anion | electron affinity (kJ/mol) |
| --- | --- | --- |
| [O]N=Cc1nnsn1 | [O-]N=Cc1nnsn1 | 230.8 |
| [O]N=Cc1nsnc1C(CB(O)O)c1nnns1 | [O-]N=Cc1nsnc1C(CB(O)O)c1nnns1 | 270.2 |
| [O]N=Cc1nsnc1O | [O-]N=Cc1nsnc1O | 288.3 |
| [O]c1nsnc1C=NO | [O-]c1nsnc1C=NO | 337.0 |
| [O]B(O)CC(c1nnns1)c1nsnc1C=NO | [O-]B(O)CC(c1nnns1)c1nsnc1C=NO | 359.4 |